Calculated isomers of C9H17NO (gas phase, 298.15 K, machine-learned potential, ±0.9 kJ/mol)

isomer	relative enthalpy (kJ/mol)
NC[C@@]12CCC[C@@H]1CCCO2	0.0
NC[C@@]12CCC[C@H]1CCCO2	16.2